Calculated conformers (gas phase, atoms numbered as in the SMILES, hydrogens last, ±0.1 kcal/mol):

**O=[N+]([O-])[C@@H]1CO[C@@H](C2CC2)C1**

conformer  shape                                ΔE (kcal/mol)
1          O1-N2-C4-C5 73°; O6-C7-C8-C9 -84°    0.00
2          O1-N2-C4-C5 111°; O6-C7-C8-C9 -35°   0.79
3          O1-N2-C4-C5 107°; O6-C7-C8-C9 -151°  1.01
4          O1-N2-C4-C5 106°; O6-C7-C8-C9 155°   2.07
5          O1-N2-C4-C5 60°; O6-C7-C8-C9 36°     2.07

**O=[N+]([O-])[C@@H]1CO[C@H](C2CC2)C1**

conformer  shape                                ΔE (kcal/mol)
1          O1-N2-C4-C5 104°; O6-C7-C8-C9 151°   0.00
2          O1-N2-C4-C5 111°; O6-C7-C8-C9 -79°   0.80
3          O1-N2-C4-C5 -120°; O6-C7-C8-C9 -38°  1.44
4          O1-N2-C4-C5 67°; O6-C7-C8-C9 -89°    1.59
5          O1-N2-C4-C5 60°; O6-C7-C8-C9 153°    1.62

**O=[N+]([O-])[C@@H]1CO[C@@H](CO)C1**

conformer  shape                                                  ΔE (kcal/mol)
1          O1-N2-C4-C5 -103°; O6-C7-C8-O9 58°; C7-C8-O9-H17 -57°  0.00
2          O1-N2-C4-C5 79°; O6-C7-C8-O9 -62°; C7-C8-O9-H17 53°    0.92
3          O1-N2-C4-C5 104°; O6-C7-C8-O9 67°; C7-C8-O9-H17 -164°  1.49
4          O1-N2-C4-C5 63°; O6-C7-C8-O9 70°; C7-C8-O9-H17 -169°   2.85

19
O=[N+]([O-])[C@@H]1CO[C@@H](CO)C1 conformer 1, 0.00 kcal/mol
O 0.0054 1.7058 -3.1871
N -0.1111 1.5762 -1.9790
O -0.5155 2.4376 -1.2124
C 0.2208 0.2353 -1.3984
C -1.1016 -0.4999 -1.0789
O -0.9999 -0.9198 0.2662
C -0.2023 0.0467 0.9513
C 0.2529 -0.5830 2.2481
O 0.9827 -1.7720 2.0292
C 0.9090 0.3597 -0.0434
H 0.8129 -0.2587 -2.1589
H -1.2521 -1.3766 -1.7019
H -1.9430 0.1861 -1.2047
H -0.7973 0.9423 1.1573
H 0.9148 0.1043 2.7725
H -0.6191 -0.7679 2.8800
H 0.4123 -2.3531 1.5190
H 1.6800 -0.4041 0.0375
H 1.3512 1.3411 0.1037

19
O=[N+]([O-])[C@@H]1CO[C@@H](CO)C1 conformer 2, 0.92 kcal/mol
O 1.6606 -1.3652 1.7895
N 0.9801 -0.5056 2.3271
O 0.8836 -0.3320 3.5318
C 0.1421 0.3706 1.4478
C -1.1275 -0.4157 1.0457
O -1.2762 -0.1985 -0.3400
C 0.0455 -0.1753 -0.8814
C -0.0465 0.3871 -2.2758
O -0.8379 -0.4241 -3.1162
C 0.8221 0.6786 0.1143
H -0.0745 1.2452 2.0489
H -0.9794 -1.4788 1.2572
H -2.0216 -0.0630 1.5496
H 0.4427 -1.1951 -0.9082
H -0.4456 1.4052 -2.2169
H 0.9460 0.4304 -2.7217
H -1.6800 -0.5503 -2.6717
H 0.6824 1.7340 -0.1178
H 1.8841 0.4526 0.1378

19
O=[N+]([O-])[C@@H]1CO[C@@H](CO)C1 conformer 3, 1.49 kcal/mol
O 1.9289 -1.4111 1.5775
N 1.5775 -0.3032 1.9480
O 1.7006 0.1320 3.0826
C 0.9098 0.6197 0.9603
C -0.5819 0.6315 1.2560
O -1.0696 -0.5475 0.6475
C -0.3094 -0.8078 -0.5370
C -1.1446 -0.5368 -1.7665
O -1.4010 0.8590 -1.8398
C 0.9491 0.0733 -0.4511
H 1.3883 1.5824 1.1066
H -0.8095 0.5990 2.3181
H -1.0218 1.5234 0.8030
H -0.0496 -1.8665 -0.5190
H -0.5999 -0.8811 -2.6519
H -2.0753 -1.1005 -1.6844
H -2.1201 1.0053 -2.4544
H 0.8710 0.9122 -1.1397
H 1.8576 -0.4832 -0.6559

19
O=[N+]([O-])[C@@H]1CO[C@@H](CO)C1 conformer 4, 2.85 kcal/mol
O 0.9817 1.8298 -2.3796
N 1.2305 0.6579 -2.1411
O 2.0084 -0.0373 -2.7759
C 0.5188 0.0096 -0.9925
C -0.9888 -0.0298 -1.2461
O -1.6105 0.1435 0.0188
C -0.6510 0.4545 1.0262
C -0.4917 -0.7147 1.9715
O 0.1613 -1.7688 1.2797
C 0.6302 0.8278 0.2836
H 0.9526 -0.9765 -0.8983
H -1.3036 -0.9817 -1.6686
H -1.2774 0.7847 -1.9121
H -1.0343 1.2991 1.6014
H -1.4836 -1.0213 2.3090
H 0.0961 -0.3944 2.8379
H 0.1139 -2.5632 1.8121
H 1.5290 0.5965 0.8493
H 0.6185 1.8843 0.0247

**O=[N+]([O-])[C@@H]1CO[C@@H](Cc2ccccc2)C1**

conformer  shape                                                  ΔE (kcal/mol)
1          O1-N2-C4-C5 108°; O6-C7-C8-C9 62°; C7-C8-C9-C10 101°   0.00
2          O1-N2-C4-C5 -108°; O6-C7-C8-C9 179°; C7-C8-C9-C10 74°  0.29
3          O1-N2-C4-C5 72°; O6-C7-C8-C9 -178°; C7-C8-C9-C10 -99°  0.31
4          O1-N2-C4-C5 80°; O6-C7-C8-C9 66°; C7-C8-C9-C10 102°    0.33
5          O1-N2-C4-C5 61°; O6-C7-C8-C9 66°; C7-C8-C9-C10 98°     0.67

**O=[N+]([O-])[C@@H]1CO[C@@H](Cl)C1**

conformer  shape              ΔE (kcal/mol)
1          O1-N2-C4-C5 -120°  0.00
2          O1-N2-C4-C5 116°   0.19

15
O=[N+]([O-])[C@@H]1CO[C@@H](Cl)C1 conformer 1, 0.00 kcal/mol
O -1.6835 1.6439 -1.8380
N -1.4127 0.6154 -1.2395
O -2.0704 -0.4126 -1.2634
C -0.1551 0.6099 -0.4221
C 0.8137 -0.4722 -0.9293
O 0.9452 -1.4151 0.1326
C 0.7062 -0.7481 1.3135
Cl 2.1631 0.2142 1.8300
C -0.4440 0.1980 1.0219
H 0.2486 1.6100 -0.5176
H 0.4361 -1.0030 -1.7978
H 1.7843 -0.0300 -1.1477
H 0.5384 -1.4690 2.1032
H -0.5021 1.0366 1.7064
H -1.3678 -0.3780 1.0478

15
O=[N+]([O-])[C@@H]1CO[C@@H](Cl)C1 conformer 2, 0.19 kcal/mol
O 1.1561 -1.3744 -1.8360
N 1.3186 -1.3118 -0.6309
O 1.9008 -2.1450 0.0452
C 0.7813 -0.1265 0.1471
C -0.2947 -0.6147 1.1178
O -1.5235 -0.3495 0.4504
C -1.3708 0.8642 -0.1919
Cl -1.6197 2.2432 0.9672
C 0.0587 0.8884 -0.7316
H 1.6550 0.2571 0.6631
H -0.2367 -1.6760 1.3320
H -0.2439 -0.0416 2.0442
H -2.1523 0.9708 -0.9329
H 0.5046 1.8752 -0.6823
H 0.0664 0.5405 -1.7615

**O=[N+]([O-])[C@@H]1CO[C@@H](O)C1**

conformer  shape                                ΔE (kcal/mol)
1          O1-N2-C4-C5 -74°; O6-C7-O8-H14 -63°  0.00
2          O1-N2-C4-C5 59°; O6-C7-O8-H14 -60°   0.30

16
O=[N+]([O-])[C@@H]1CO[C@@H](O)C1 conformer 1, 0.00 kcal/mol
O 0.2443 2.4096 -1.8333
N -0.4389 1.5512 -1.2959
O -1.4760 1.0953 -1.7438
C 0.0991 1.0225 0.0127
C 1.2831 0.1171 -0.3002
O 0.6763 -1.1269 -0.6086
C -0.3705 -1.3170 0.3187
O 0.0867 -1.9330 1.4949
C -0.8705 0.0802 0.7033
H 0.3712 1.9086 0.5759
H 1.9184 0.0382 0.5847
H 1.8697 0.4450 -1.1523
H -1.1118 -1.9357 -0.1834
H 0.4116 -2.8057 1.2608
H -1.8923 0.2527 0.3847
H -0.8003 0.1978 1.7817

16
O=[N+]([O-])[C@@H]1CO[C@@H](O)C1 conformer 2, 0.30 kcal/mol
O 1.5271 1.9695 0.8422
N 1.8342 0.7890 0.8046
O 2.9023 0.3253 1.1730
C 0.8268 -0.1712 0.2459
C 0.4755 0.1963 -1.2068
O -0.9068 0.5358 -1.2086
C -1.5068 -0.1520 -0.1442
O -1.6907 -1.5155 -0.4360
C -0.5042 -0.0650 0.9896
H 1.2934 -1.1444 0.3288
H 1.0320 1.0581 -1.5639
H 0.6572 -0.6595 -1.8554
H -2.4561 0.3435 0.0520
H -2.2631 -1.5763 -1.2046
H -0.6421 -0.8481 1.7280
H -0.5785 0.9146 1.4554